# Effects of one substituent, computed (isolated molecules, 298.15 K, machine-learned potential, ±0.02 eV)

## Bond dissociation enthalpy

substituent	molecule	product	bond dissociation enthalpy (eV)
isopropenyl	C=C(C)C(CC(C)C)OC(C)=O	C=C(C)[CH]OC(C)=O + [CH2]C(C)C	3.291
4-pyridyl	CC(=O)OC(CC(C)C)c1ccncc1	CC(=O)O[CH]c1ccncc1 + [CH2]C(C)C	3.377
propynyl	CC#CC(CC(C)C)OC(C)=O	CC#C[CH]OC(C)=O + [CH2]C(C)C	3.407
silyl	CC(=O)OC([SiH3])CC(C)C	CC(=O)O[CH][SiH3] + [CH2]C(C)C	3.557
methylthio	CSC(CC(C)C)OC(C)=O	CS[CH]OC(C)=O + [CH2]C(C)C	3.748
isopropyl	CC(=O)OC(CC(C)C)C(C)C	CC(=O)O[CH]C(C)C + [CH2]C(C)C	3.852
H	CC(=O)OCCC(C)C	[CH2]OC(C)=O + [CH2]C(C)C	3.876

## Deprotonation enthalpy

substituent	molecule	product	deprotonation enthalpy (eV)
formyl	C[Si](C)(C)CC(C=O)C(=O)O	C[Si](C)(C)C[C-](C=O)C(=O)O	14.082
carboxy	C[Si](C)(C)CC(C(=O)O)C(=O)O	C[Si](C)(C)C[C-](C(=O)O)C(=O)O	14.274
difluoromethyl	C[Si](C)(C)CC(C(=O)O)C(F)F	C[Si](C)(C)C[C-](C(=O)O)C(F)F	15.148
chloro	C[Si](C)(C)CC(Cl)C(=O)O	C[Si](C)(C)C[C-](Cl)C(=O)O	15.482
H	C[Si](C)(C)CCC(=O)O	C[Si](C)(C)C[CH-]C(=O)O	15.850
cyclobutyl	C[Si](C)(C)CC(C(=O)O)C1CCC1	C[Si](C)(C)C[C-](C(=O)O)C1CCC1	15.855

## Diels-Alder reaction with 1,3-butadiene with C=CC=C

substituent	molecule	product	reaction enthalpy (eV)
propynyl	C=CS(=O)(=O)CCC#CC	CC#CCCS(=O)(=O)C1CC=CCC1	-1.931
cyano	C=CS(=O)(=O)CCC#N	N#CCCS(=O)(=O)C1CC=CCC1	-1.926
4-methoxyphenyl	C=CS(=O)(=O)CCc1ccc(OC)cc1	COc1ccc(CCS(=O)(=O)C2CC=CCC2)cc1	-1.926
4-nitrophenyl	C=CS(=O)(=O)CCc1ccc([N+](=O)[O-])cc1	O=[N+]([O-])c1ccc(CCS(=O)(=O)C2CC=CCC2)cc1	-1.925
4-methylphenyl	C=CS(=O)(=O)CCc1ccc(C)cc1	Cc1ccc(CCS(=O)(=O)C2CC=CCC2)cc1	-1.925
phenoxy	C=CS(=O)(=O)CCOc1ccccc1	O=S(=O)(CCOc1ccccc1)C1CC=CCC1	-1.924
4-cyanophenyl	C=CS(=O)(=O)CCc1ccc(C#N)cc1	N#Cc1ccc(CCS(=O)(=O)C2CC=CCC2)cc1	-1.921
4-chlorophenyl	C=CS(=O)(=O)CCc1ccc(Cl)cc1	O=S(=O)(CCc1ccc(Cl)cc1)C1CC=CCC1	-1.920
4-aminophenyl	C=CS(=O)(=O)CCc1ccc(N)cc1	Nc1ccc(CCS(=O)(=O)C2CC=CCC2)cc1	-1.916
4-fluorophenyl	C=CS(=O)(=O)CCc1ccc(F)cc1	O=S(=O)(CCc1ccc(F)cc1)C1CC=CCC1	-1.916
2-thienyl	C=CS(=O)(=O)CCc1cccs1	O=S(=O)(CCc1cccs1)C1CC=CCC1	-1.915
ethynyl	C#CCCS(=O)(=O)C=C	C#CCCS(=O)(=O)C1CC=CCC1	-1.907
benzyl	C=CS(=O)(=O)CCCc1ccccc1	O=S(=O)(CCCc1ccccc1)C1CC=CCC1	-1.901
bromo	C=CS(=O)(=O)CCBr	O=S(=O)(CCBr)C1CC=CCC1	-1.899
methylsulfonyl	C=CS(=O)(=O)CCS(C)(=O)=O	CS(=O)(=O)CCS(=O)(=O)C1CC=CCC1	-1.898
chloromethyl	C=CS(=O)(=O)CCCCl	O=S(=O)(CCCCl)C1CC=CCC1	-1.894
cyanomethyl	C=CS(=O)(=O)CCCC#N	N#CCCCS(=O)(=O)C1CC=CCC1	-1.894
methoxy	C=CS(=O)(=O)CCOC	COCCS(=O)(=O)C1CC=CCC1	-1.892
propargyl	C#CCCCS(=O)(=O)C=C	C#CCCCS(=O)(=O)C1CC=CCC1	-1.891
formyl	C=CS(=O)(=O)CCC=O	O=CCCS(=O)(=O)C1CC=CCC1	-1.889
trifluoromethoxy	C=CS(=O)(=O)CCOC(F)(F)F	O=S(=O)(CCOC(F)(F)F)C1CC=CCC1	-1.889
tert-butyl	C=CS(=O)(=O)CCC(C)(C)C	CC(C)(C)CCS(=O)(=O)C1CC=CCC1	-1.885
carboxy	C=CS(=O)(=O)CCC(=O)O	O=C(O)CCS(=O)(=O)C1CC=CCC1	-1.884
trimethylsilyl	C=CS(=O)(=O)CC[Si](C)(C)C	C[Si](C)(C)CCS(=O)(=O)C1CC=CCC1	-1.883
methylsulfinyl	C=CS(=O)(=O)CCS(C)=O	CS(=O)CCS(=O)(=O)C1CC=CCC1	-1.883
dihydroxyboryl	C=CS(=O)(=O)CCB(O)O	O=S(=O)(CCB(O)O)C1CC=CCC1	-1.882
oxiranyl	C=CS(=O)(=O)CCC1CO1	O=S(=O)(CCC1CO1)C1CC=CCC1	-1.882
ethyl	C=CS(=O)(=O)CCCC	CCCCS(=O)(=O)C1CC=CCC1	-1.881
methylthio	C=CS(=O)(=O)CCSC	CSCCS(=O)(=O)C1CC=CCC1	-1.877
isopropyl	C=CS(=O)(=O)CCC(C)C	CC(C)CCS(=O)(=O)C1CC=CCC1	-1.877
amino	C=CS(=O)(=O)CCN	NCCS(=O)(=O)C1CC=CCC1	-1.876
hydroxymethyl	C=CS(=O)(=O)CCCO	O=S(=O)(CCCO)C1CC=CCC1	-1.874
mercapto	C=CS(=O)(=O)CCS	O=S(=O)(CCS)C1CC=CCC1	-1.874
H	C=CS(=O)(=O)CC	CCS(=O)(=O)C1CC=CCC1	-1.873
fluoromethyl	C=CS(=O)(=O)CCCF	O=S(=O)(CCCF)C1CC=CCC1	-1.872
carboxymethyl	C=CS(=O)(=O)CCCC(=O)O	O=C(O)CCCS(=O)(=O)C1CC=CCC1	-1.872
hydroxy	C=CS(=O)(=O)CCO	O=S(=O)(CCO)C1CC=CCC1	-1.871
cyclobutyl	C=CS(=O)(=O)CCC1CCC1	O=S(=O)(CCC1CCC1)C1CC=CCC1	-1.871
aminomethyl	C=CS(=O)(=O)CCCN	NCCCS(=O)(=O)C1CC=CCC1	-1.870
methoxymethyl	C=CS(=O)(=O)CCCOC	COCCCS(=O)(=O)C1CC=CCC1	-1.854